Computed geometry and vibrations (gas phase, Å, at the energy minimum):

CS(=O)(=O)[C@H]1NC[C@H](S)CN1/C=C\n1cccn1, C10H16N4O2S2

Harmonic vibrations (cm^-1): 35, 37, 44, 70, 83, 92, 117, 151, 170, 187, 207, 224, 239, 267, 279, 327, 333, 347, 385, 390, 472, 497, 515, 550, 596, 617, 632, 657, 665, 676, 699, 735, 774, 777, 819, 849, 870, 879, 904, 909, 923, 931, 944, 957, 969, 976, 984, 1010, 1064, 1076, 1104, 1108, 1159, 1179, 1185, 1209, 1228, 1237, 1266, 1282, 1287, 1315, 1330, 1343, 1352, 1359, 1360, 1388, 1407, 1432, 1439, 1446, 1455, 1464, 1484, 1492, 1502, 1506, 1554, 1718, 2693, 3041, 3059, 3063, 3070, 3085, 3127, 3128, 3158, 3164, 3188, 3222, 3249, 3254, 3279, 3516
Zero-point energy: 710.6 kJ/mol
Entropy at 298.15 K (vibrations below 60 cm^-1 counted as 60): 565.8 J/(mol K)
Rotational constants (GHz): 0.447, 0.325, 0.230

34
CS(=O)(=O)[C@H]1NC[C@H](S)CN1/C=C\n1cccn1 C10H16N4O2S2
N 1.541 -1.601 -1.712
S 0.589 0.495 2.143
C -0.570 0.321 -1.034
S -3.315 0.338 -1.456
H -2.961 -0.826 -0.897
H 2.581 -0.734 -4.544
N -0.663 -0.633 0.067
H -2.874 0.459 1.426
C -0.959 -0.124 1.376
C -0.173 -1.928 -0.031
H -2.786 2.509 0.435
H 0.331 0.935 -0.963
H -1.019 2.517 0.527
H 3.749 0.640 -2.471
N 1.521 -1.729 -3.056
C -1.896 1.889 0.368
H -1.672 1.997 -1.771
H -0.533 -0.244 -1.962
O 1.480 -0.629 2.223
C 2.405 -0.834 -3.487
C 0.110 0.955 3.779
N -1.963 0.901 1.448
H -0.621 -2.622 0.671
H -0.282 0.082 4.294
O 1.015 1.677 1.443
C -1.792 1.231 -1.005
C 3.001 -0.129 -2.424
C 0.730 -2.413 -0.891
H -0.627 1.749 3.721
H -1.245 -0.960 2.018
H 0.900 -3.476 -0.959
H 1.024 1.296 4.261
C 2.421 -0.657 -1.293
H 2.551 -0.455 -0.243

CS(=O)(=O)[C@H]1NC[C@@H](S)CN1/C=C/n1cccn1, C10H16N4O2S2

Harmonic vibrations (cm^-1): 24, 32, 48, 60, 68, 102, 157, 168, 185, 203, 219, 224, 247, 272, 284, 302, 309, 331, 363, 380, 416, 446, 476, 497, 532, 543, 625, 627, 668, 716, 751, 755, 764, 784, 805, 843, 863, 890, 896, 930, 932, 941, 963, 964, 971, 984, 989, 1026, 1064, 1115, 1124, 1148, 1161, 1185, 1206, 1219, 1240, 1257, 1263, 1284, 1298, 1322, 1329, 1342, 1345, 1347, 1363, 1389, 1390, 1409, 1433, 1441, 1457, 1463, 1480, 1503, 1508, 1517, 1559, 1734, 2692, 3016, 3016, 3055, 3059, 3074, 3098, 3117, 3162, 3180, 3190, 3238, 3255, 3263, 3286, 3539
Zero-point energy: 710.0 kJ/mol
Entropy at 298.15 K (vibrations below 60 cm^-1 counted as 60): 569.6 J/(mol K)
Rotational constants (GHz): 0.513, 0.215, 0.168

34
CS(=O)(=O)[C@H]1NC[C@@H](S)CN1/C=C/n1cccn1 C10H16N4O2S2
N -2.171 0.399 2.204
C -1.016 1.600 -0.100
C 0.466 -0.233 -1.728
H -2.934 2.272 2.681
H 2.926 -2.217 -5.035
S -2.045 4.076 0.497
H -1.166 2.250 2.618
H -1.331 -1.359 1.504
C 2.352 -2.060 -4.141
H 1.775 -1.259 0.818
H 2.243 -4.045 -3.102
H 1.787 0.111 -4.120
C -2.121 2.280 0.694
H -3.087 1.991 0.278
H -2.179 0.075 3.163
C -0.287 -0.648 -0.702
N -1.038 0.162 0.137
H 2.397 -1.380 2.492
N 1.166 -1.151 -2.534
C -1.137 -0.284 1.492
H -0.843 4.229 1.068
O 0.128 -0.416 3.808
C 1.793 -0.881 -3.703
H -0.342 -1.708 -0.494
S 0.466 -0.126 2.438
H 1.011 -2.383 1.992
C 1.514 -1.429 1.858
N 1.285 -2.444 -2.178
H -1.190 1.759 -1.164
C -2.077 1.862 2.152
H 0.604 0.798 -2.010
H -0.043 2.028 0.162
O 1.090 1.130 2.108
C 2.002 -2.997 -3.153

CS(=O)(=O)[C@H]1NC[C@H]2NC[C@H](N)[C@@]21N, C7H16N4O2S

Harmonic vibrations (cm^-1): 54, 77, 109, 128, 187, 196, 223, 235, 247, 275, 297, 309, 312, 328, 368, 405, 444, 479, 503, 540, 570, 634, 654, 711, 732, 770, 815, 866, 868, 898, 905, 926, 964, 971, 983, 995, 1000, 1030, 1053, 1072, 1106, 1123, 1150, 1168, 1180, 1188, 1208, 1234, 1271, 1283, 1299, 1323, 1339, 1345, 1353, 1356, 1361, 1386, 1411, 1424, 1457, 1464, 1474, 1491, 1501, 1533, 1657, 1666, 3020, 3027, 3043, 3047, 3056, 3061, 3116, 3127, 3168, 3175, 3491, 3495, 3501, 3522, 3576, 3578
Zero-point energy: 675.2 kJ/mol
Entropy at 298.15 K (vibrations below 60 cm^-1 counted as 60): 478.8 J/(mol K)
Rotational constants (GHz): 1.116, 0.519, 0.444

30
CS(=O)(=O)[C@H]1NC[C@H]2NC[C@H](N)[C@@]21N C7H16N4O2S
C 0.722 -0.620 -3.500
H 2.418 1.962 0.928
H 1.540 0.095 -3.523
C 0.768 0.605 1.400
H -1.131 1.935 -0.178
H 0.195 -0.632 -4.451
S -0.453 -0.086 -2.296
H -0.541 -2.659 0.088
N -1.400 1.155 0.409
N -0.181 -2.264 0.948
C -0.614 -0.577 2.733
N 1.365 1.225 -0.773
C 1.394 1.749 0.632
H -0.523 1.445 2.665
H -0.334 -2.951 1.674
H -1.523 -0.447 3.314
O -1.412 -1.138 -2.094
C -0.908 -1.038 1.259
O -0.897 1.230 -2.673
H 0.974 1.924 -1.392
H -1.984 -1.133 1.092
H -0.003 -1.344 3.213
H 0.805 2.664 0.734
H 1.070 -1.615 -3.240
C 0.497 0.028 -0.797
C -0.355 0.141 0.464
H 1.088 -0.890 -0.758
H -2.227 0.759 -0.021
H 1.492 -0.215 1.437
N 0.155 0.692 2.707

CS(=O)(=O)[C@H]1NC[C@H]2NC[C@@H](N)[C@]21N, C7H16N4O2S

Harmonic vibrations (cm^-1): 51, 100, 136, 155, 192, 206, 235, 247, 267, 283, 309, 339, 353, 363, 390, 408, 459, 471, 494, 542, 614, 634, 680, 682, 780, 799, 818, 860, 869, 900, 918, 942, 957, 974, 983, 985, 1004, 1040, 1045, 1077, 1088, 1115, 1146, 1156, 1173, 1189, 1227, 1237, 1271, 1290, 1297, 1319, 1336, 1345, 1348, 1351, 1354, 1367, 1376, 1394, 1458, 1467, 1487, 1505, 1505, 1509, 1654, 1682, 3016, 3024, 3044, 3055, 3062, 3067, 3102, 3118, 3171, 3178, 3475, 3487, 3489, 3507, 3570, 3580
Zero-point energy: 676.8 kJ/mol
Entropy at 298.15 K (vibrations below 60 cm^-1 counted as 60): 467.4 J/(mol K)
Rotational constants (GHz): 1.127, 0.515, 0.490

30
CS(=O)(=O)[C@H]1NC[C@H]2NC[C@@H](N)[C@]21N C7H16N4O2S
H 0.487 0.919 -2.051
N 1.873 1.279 1.437
H -1.388 1.522 2.022
O -0.639 -0.617 -2.672
H 0.591 0.113 2.623
C -0.299 0.447 0.665
C 0.166 1.678 -0.160
H 1.453 2.169 -1.657
H -0.880 -3.243 -1.668
H 1.192 -1.983 1.808
C 0.934 0.162 1.589
H -1.013 -1.536 0.659
H 0.468 2.817 1.668
H 2.574 -1.199 1.044
H -2.450 -2.978 -0.832
N 1.022 1.327 -1.295
N 0.884 -1.490 -0.200
C -1.814 -2.688 -1.663
H 1.365 -0.924 -0.895
H -2.287 0.854 0.828
H 1.697 3.138 0.445
O -2.629 -0.237 -1.244
S -1.427 -0.974 -1.523
C -0.438 -0.917 -0.039
C 1.065 2.361 0.875
N -1.500 0.696 1.448
C 1.488 -1.195 1.115
H -0.703 2.280 -0.440
H -2.338 -2.801 -2.609
H 2.545 1.021 0.722